**Computed proton affinities (gas phase, 298.15 K, from a machine-learned potential, ±0.02 eV)**

**CC(=O)NC1CCCC(Br)N1**

ion formed: atom; proton affinity (eV)
CC(=O)NC1CCCC(Br)[NH2+]1: N; 9.661
CC(=[OH+])NC1CCCC(Br)N1: O; 9.440

**CC(=O)NC1CCCC(C#N)N1**

CC(=O)NC1CCCC(C#N)[NH2+]1: N; 9.475
CC(=[OH+])NC1CCCC(C#N)N1: O; 9.329
CC(=O)NC1CCCC(C#[NH+])N1: N; 8.462

**CC(=O)NC1CCCC(C(=O)O)N1**

CC(=O)NC1CCCC(C(=O)O)[NH2+]1: N; 10.065
CC(=[OH+])NC1CCCC(C(=O)O)N1: O; 9.373

**CC(=O)NC1CCCC(C(C)(C)C)N1**

CC(=O)NC1CCCC(C(C)(C)C)[NH2+]1: N; 10.307

**CC(=O)NC1CCCC(C(F)(F)F)N1**

CC(=O)NC1CCCC(C(F)(F)F)[NH2+]1: N; 9.728
CC(=[OH+])NC1CCCC(C(F)(F)F)N1: O; 9.305

**CC(=O)NC1CCCC(C(N)=O)N1**

CC(=O)NC1CCCC(C(N)=O)[NH2+]1: N; 10.087
CC(=[OH+])NC1CCCC(C(N)=O)N1: O; 9.865

**CC(=O)NC1CCCC(CO)N1**

CC(=O)NC1CCCC(CO)[NH2+]1: N; 10.248

**CC(=O)NC1CCCC(Cl)N1**

CC(=O)NC1CCCC(Cl)[NH2+]1: N; 9.642
CC(=[OH+])NC1CCCC(Cl)N1: O; 9.465